Geometry of O/N=C/CSc1nnon1, C3H4N4O2S, calculated (gas phase, Å, at the energy minimum):

14
C3H4N4O2S
C -1.1940 0.2727 0.5601
H -1.8807 0.5471 1.3577
C 0.4839 1.3304 -1.2711
H -1.7575 0.0337 -0.3396
H 0.2081 -2.5393 3.3788
N 1.3153 2.2047 -1.9559
S -0.2356 1.7830 0.2345
N 1.6812 1.6183 -3.0022
N 0.3464 0.2021 -1.9043
N -0.4669 -1.2670 2.2034
H 0.3471 -1.3389 0.3092
O 1.1086 0.3605 -3.0287
C -0.3468 -0.8699 0.9995
O 0.3908 -2.3372 2.4586

Rotational constants (GHz): 2.422, 0.601, 0.522